Isomers (computed, isolated molecules, 298.15 K, ±1 kJ/mol)

**C8H10NO4PS**

| isomer | relative enthalpy (kJ/mol) |
| --- | --- |
| COC(=O)C(=O)[C@@]1(C#N)S[C@@]1(O)P(C)C | 0 |
| COC(=O)C(=O)[C@@]1(C#N)S[C@]1(O)P(C)C | 1 |

**C10H19ClN4O2**

| isomer | relative enthalpy (kJ/mol) |
| --- | --- |
| CC(C)N1C[C@@H]2NC[C@](NN)(C(=O)O)[C@]2(Cl)C1 | 0 |
| CC(C)N1C[C@@H]2NC[C@@](NN)(C(=O)O)[C@]2(Cl)C1 | 11 |
| CC(C)N1C[C@@H]2NC[C@@](NN)(C(=O)O)[C@@]2(Cl)C1 | 47 |
| CC(C)N1C[C@@H]2NC[C@](NN)(C(=O)O)[C@@]2(Cl)C1 | 63 |

**C4H9NO2**

| isomer | relative enthalpy (kJ/mol) |
| --- | --- |
| CO[C@@H]1O[C@H]1CN | 0 |
| CO[C@@H]1O[C@@H]1CN | 3 |